Electron affinities of radicals (calculated, isolated molecules, 298.15 K, ±0.02 eV):

radical	anion	electron affinity (eV)
[CH2]C(=O)NC1CC(C=O)CCC1=O	[CH2-]C(=O)NC1CC(C=O)CCC1=O	1.813
CC(=O)[N]C1CC(C=O)CCC1=O	CC(=O)[N-]C1CC(C=O)CCC1=O	3.035
CC(=O)N[C]1CC(C=O)CCC1=O	CC(=O)N[C-]1CC(C=O)CCC1=O	1.978
CC(=O)NC1C[C](C=O)CCC1=O	CC(=O)NC1C[C-](C=O)CCC1=O	2.178
CC(=O)NC1CC(C=O)C[CH]C1=O	CC(=O)NC1CC(C=O)C[CH-]C1=O	2.353